# Calculated enthalpies of isomers of C9H14F2O (gas phase, 298.15 K, machine-learned potential, ±0.2 kcal/mol)

isomer,relative enthalpy (kcal/mol)
C=C[C@H](C[C@H](C=C)C(F)F)OC,0.0
C=C[C@@H](C[C@H](C=C)C(F)F)OC,0.4